A relaxed molecule: calculated positions (Å); atoms in the order of the SMILES, hydrogens last

C=C[C@H](CC#N)OC(=O)CN

{"atoms": ["C", "C", "C", "C", "C", "N", "O", "C", "O", "C", "N", "H", "H", "H", "H", "H", "H", "H", "H", "H", "H"],
 "positions": [[0.716, -3.227, -0.441], [-0.037, -2.26, 0.075], [0.48, -0.881, 0.322], [0.531, -0.527, 1.811], [-0.786, -0.619, 2.44], [-1.834, -0.7, 2.921], [-0.412, 0.022, -0.358], [0.076, 1.25, -0.616], [1.18, 1.614, -0.301], [-0.949, 2.089, -1.35], [-0.53, 3.433, -1.669], [0.328, -4.225, -0.583], [1.742, -3.046, -0.734], [-1.066, -2.443, 0.363], [1.481, -0.762, -0.087], [0.916, 0.484, 1.93], [1.21, -1.213, 2.314], [-1.217, 1.554, -2.262], [-1.852, 2.113, -0.739], [-0.301, 3.934, -0.821], [0.323, 3.409, -2.213]]}

Double bonds: C1=C2, C8=O9
Triple bond: C5#N6

Angles: C1–C2–C3 123°, C2–C3–C4 113°, C2–C3–O7 107°, C4–C3–O7 110°, C3–C4–C5 112°, C4–C5–N6 179°, C3–O7–C8 116°, O7–C8–O9 124°, O7–C8–C10 111°, O9–C8–C10 125°, C8–C10–N11 115°

C3 [C@H]: H15, C4, O7 anticlockwise seen from C2